## Geometry (computed, isolated molecules, Å, at the energy minimum)

28
C12H16
H -3.3765 -0.0102 -0.4365
H -0.8890 2.5101 -1.5630
H -2.8737 1.6250 0.0365
C 1.3691 0.3484 2.1666
C 1.3785 -1.3850 -1.2236
H 1.1125 -2.3089 4.7740
C 1.1849 -1.5551 4.0303
H 0.9611 1.2804 2.5579
H 3.0995 -2.2611 -0.1083
H -2.8741 0.5478 -2.8341
C 1.1234 -1.2942 0.2534
C -2.6508 1.3379 -2.1189
C 1.2714 -0.6907 3.1945
C 0.6488 -0.0356 0.8927
H -0.4742 1.2855 -2.7794
C -1.1886 0.4948 -0.7726
H -3.2417 2.2168 -2.3643
H -1.0516 -0.5141 -1.1569
H -0.5768 1.6419 0.9784
C -1.1286 1.5153 -1.9405
C 2.5372 -1.3543 -0.2680
H 0.7835 -2.2019 0.7367
C -2.7027 0.8114 -0.6693
H 3.1166 -0.4431 -0.2309
H 1.1510 -2.3155 -1.7217
H 2.4276 0.5174 1.9535
H 1.2057 -0.4972 -1.8128
C -0.3423 0.7342 0.4261

Structure: C#CC/C(=C/C1CCC1)C1CC1

28
C12H16
H 1.7861 -0.9419 0.2134
H 0.1162 1.0670 2.5285
C -0.7837 -0.7918 2.8229
C -2.3887 1.9099 -0.4311
H 3.4490 -1.9646 -1.6382
H -2.0658 -2.1957 4.0569
C -1.8905 1.0671 0.7011
C -1.4685 -1.5375 3.4772
C 2.2756 -0.1202 -1.7360
C 2.6117 -1.5529 -2.1999
H -2.6265 3.0241 1.4880
H -0.5649 0.2016 -1.4195
C 1.2616 -2.0032 -1.6038
H -1.7662 2.0037 -1.3075
H 1.2067 -2.9654 -1.0998
H 0.4644 -1.9424 -2.3454
C -0.0196 -0.0215 -0.5064
H 3.0753 0.5047 -1.3440
H 1.7418 0.4284 -2.5129
C -1.9011 2.5704 0.8305
H -0.9454 3.0718 0.7797
H -3.4499 1.9099 -0.6261
C 1.2703 -0.7267 -0.7215
C -0.5860 0.3549 0.6465
H -2.6486 0.5564 1.2819
C 0.0310 0.1107 2.0060
H 1.0348 -0.2989 1.9202
H 2.7809 -1.7181 -3.2609

Structure: C#CC/C(=C\C1CCC1)C1CC1

26
C11H14O
H 0.7933 3.8846 0.5794
H 1.4432 -3.0110 1.9281
H -0.0819 -3.3206 -0.7516
H -3.2961 1.3366 2.3637
C 0.3628 3.1118 -0.0493
C 1.0273 1.1303 -1.5493
H -0.5866 -1.6083 1.7583
H 2.0024 -2.4587 0.2884
C -1.5336 -0.2738 -0.5046
H -0.3099 3.5662 -0.7787
C -0.0371 -1.7762 0.8401
H -1.5561 0.3964 -1.3616
C 0.9701 -0.0306 -0.5980
C -0.0873 -3.1928 0.3212
C 1.4525 2.3729 -0.7783
H -0.2322 2.4208 0.5487
C -2.2406 0.3577 0.6124
C -2.7967 0.8790 1.5462
H 1.7795 0.9485 -2.3154
C 1.1705 -2.6535 0.9474
O 2.6119 2.7183 -0.7422
H 0.0661 1.3092 -2.0286
H -0.6666 -3.9188 0.8705
H -2.0726 -1.1801 -0.7901
H 1.9356 -0.3600 -0.2320
C -0.1178 -0.6481 -0.1247

Structure: C#CC/C(=C\CC(C)=O)C1CC1

19
C8H10O
O 0.2891 -2.4753 -1.2845
C 0.7037 -0.1774 0.4843
H -1.3563 -1.5149 -1.9691
H 1.4702 1.6765 -0.4551
C 2.1410 -0.3694 0.0460
H -0.9807 1.7166 -0.8265
C -2.6436 1.1059 1.8233
H -3.1200 1.2358 2.7627
H 1.9631 1.4677 1.2872
H 0.4789 -0.4833 1.4988
C -2.1139 0.9612 0.7504
C -0.4108 -0.3234 -0.4881
H 2.8277 -0.8319 0.7390
C -1.4465 0.7706 -0.5404
C 1.6274 1.0026 0.3739
H 0.9846 -2.3154 -0.6380
C -0.5433 -1.4023 -1.2660
H -2.1937 0.5394 -1.3005
H 2.3230 -0.5830 -0.9974

Structure: C#CC/C(=C/O)C1CC1